## Computed electron affinities of radicals (isolated molecules, 298.15 K, from a machine-learned potential, ±2 kJ/mol)

| radical | anion | electron affinity (kJ/mol) |
| --- | --- | --- |
| NCN1CC[N]CC1 | NCN1CC[N-]CC1 | 93 |
| [NH]CN1CCNCC1 | [NH-]CN1CCNCC1 | 109 |
| CSC1CCC(C)[N]C1 | CSC1CCC(C)[N-]C1 | 110 |
| C#Cc1cccc(O[CH]C#N)c1 | C#Cc1cccc(O[CH-]C#N)c1 | 175 |
| CS(=O)(=O)CS(=O)(=O)N[CH]C(N)=O | CS(=O)(=O)CS(=O)(=O)N[CH-]C(N)=O | 226 |
| [CH2]S(=O)(=O)CS(=O)(=O)NCC(N)=O | [CH2-]S(=O)(=O)CS(=O)(=O)NCC(N)=O | 311 |
| [C]#Cc1cccc(OCC#N)c1 | [C-]#Cc1cccc(OCC#N)c1 | 337 |
| CS(=O)(=O)[CH]S(=O)(=O)NCC(N)=O | CS(=O)(=O)[CH-]S(=O)(=O)NCC(N)=O | 356 |
| CS(=O)(=O)CS(=O)(=O)NCC([NH])=O | CS(=O)(=O)CS(=O)(=O)NCC([NH-])=O | 365 |
| CS(=O)(=O)CS(=O)(=O)[N]CC(N)=O | CS(=O)(=O)CS(=O)(=O)[N-]CC(N)=O | 380 |